Distorted molecules: computed positions (Å) and forces (kcal/mol/Å, ±0.2); atoms in the order of the SMILES, hydrogens last

# C=C(C)CC(=N)OCCF

Energy above the relaxed shape: 22.4 kcal/mol

atom  x (Å)   y (Å)   z (Å)   Fx (kcal/mol/Å)  Fy (kcal/mol/Å)  Fz (kcal/mol/Å)
C1    -1.467  2.231   -1.749  -6.3             3.6              -13.1
C2    -1.433  1.030   -1.169  13.9             24.7             -40.3
C3    -1.726  -0.237  -1.915  1.7              -1.5             6.2
C4    -0.936  1.010   0.181   -96.7            -116.9           88.3
C5    0.325   0.339   0.485   36.3             13.6             -11.0
N6    1.308   0.397   -0.314  14.1             -13.2            -3.6
O7    0.434   -0.220  1.705   -9.7             4.4              -3.7
C8    1.726   -0.717  2.059   -0.4             -0.7             -1.3
C9    1.985   -2.077  1.473   0.4              -0.3             0.1
F10   1.131   -3.011  2.044   0.4              0.4              -0.1
H11   -1.715  2.343   -2.794  -4.6             1.8              -0.5
H12   -1.257  3.132   -1.186  2.3              -1.3             -1.2
H13   -0.882  -0.926  -1.854  -0.3             -0.1             0.0
H14   -2.586  -0.746  -1.476  0.1              0.0              0.5
H15   -1.937  -0.041  -2.963  0.0              1.4              0.6
H16   -1.138  1.830   0.802   4.2              37.0             9.1
H17   -1.763  0.189   0.779   44.1             45.1             -30.9
H18   1.024   0.875   -1.164  1.2              1.4              1.4
H19   1.718   -0.779  3.145   -0.6             0.3              -0.3
H20   2.495   -0.025  1.722   0.1              0.1              -0.2
H21   3.009   -2.381  1.691   -0.3             0.1              0.0
H22   1.822   -2.078  0.399   -0.1             0.0              -0.1

# CS/C=C/C=C\C=C/c1ccc(C#N)cc1

Energy above the relaxed shape: 12.6 kcal/mol

atom  x (Å)   y (Å)   z (Å)   Fx (kcal/mol/Å)  Fy (kcal/mol/Å)  Fz (kcal/mol/Å)
C1    -2.662  0.083   6.245   -0.1             0.4              -0.4
S2    -2.054  1.317   5.081   0.2              -0.3             -0.2
C3    -1.150  0.291   4.004   -0.2             0.7              -0.2
C4    -0.894  0.614   2.722   0.1              -0.5             0.2
C5    -0.050  -0.202  1.881   -0.2             0.6              0.4
C6    0.287   0.051   0.595   1.0              0.9              -1.0
C7    -0.084  1.242   -0.141  0.1              -5.4             2.3
C8    0.114   1.469   -1.456  -9.4             51.0             19.1
C9    0.674   0.669   -2.455  -31.6            -165.6           4.2
C10   1.456   1.027   -3.482  23.2             49.2             -21.2
C11   1.977   0.185   -4.451  -1.0             -18.4            -4.5
C12   1.674   -1.177  -4.419  8.7              12.0             -8.2
C13   2.204   -2.054  -5.421  0.3              0.8              -0.1
N14   2.633   -2.762  -6.231  -0.1             -0.2             0.1
C15   0.841   -1.682  -3.419  -11.2            9.4              18.4
C16   0.331   -0.832  -2.450  20.1             53.8             -8.4
H17   -3.363  -0.592  5.763   -0.1             -0.2             0.1
H18   -1.834  -0.475  6.675   0.4              -0.2             0.2
H19   -3.171  0.626   7.037   -0.2             0.0              0.2
H20   -0.737  -0.613  4.438   0.0              -0.2             0.0
H21   -1.339  1.511   2.312   -0.1             0.3              -0.1
H22   0.338   -1.106  2.337   0.0              -0.2             -0.1
H23   0.915   -0.670  0.090   -0.2             -0.1             -0.1
H24   -0.510  2.057   0.428   -1.6             -0.6             -1.0
H25   -0.117  2.459   -1.831  -3.3             5.7              6.5
H26   1.688   2.082   -3.511  6.4              3.9              -8.0
H27   2.613   0.573   -5.233  -0.5             0.6              0.9
H28   0.590   -2.733  -3.413  -0.5             0.1              0.4
H29   -0.341  -1.222  -1.700  -0.4             2.6              0.5